# Bonds broken and formed (computed, gas phase, 298.15 K, bond dissociation enthalpies in kJ/mol, machine-learned potential, ±1.8 kJ/mol)

[N-]=[N+]=NC=CCl + water, O → [N-]=[N+]=NC(O)=CCl + hydrogen, [H][H]; broken C-H in [N-]=[N+]=NC=CCl 452.5, O-H in water, O 496.4; formed C-O in [N-]=[N+]=NC(O)=CCl 461.3, H-H in hydrogen, [H][H] 435.4; ΔH 948.9 - 896.7 = 52.2 kJ/mol